Conformers (computed, gas phase, atoms numbered as in the SMILES, hydrogens last, ±0.4 kJ/mol):

**CC(=O)NCOC(=O)/C=C\CC#N**

| conformer | shape | relative energy (kJ/mol) |
| --- | --- | --- |
| 1 | C1-C2-N4-C5 173°; C2-N4-C5-O6 -89°; N4-C5-O6-C7 -69°; C5-O6-C7-O8 0°; O6-C7-C9-C10 -175° | 0.0 |
| 2 | C1-C2-N4-C5 174°; C2-N4-C5-O6 -91°; N4-C5-O6-C7 -69°; C5-O6-C7-O8 2°; O6-C7-C9-C10 171° | 0.2 |
| 3 | C1-C2-N4-C5 -168°; C2-N4-C5-O6 68°; N4-C5-O6-C7 -175°; C5-O6-C7-O8 -9°; O6-C7-C9-C10 -32° | 3.4 |
| 4 | C1-C2-N4-C5 171°; C2-N4-C5-O6 -67°; N4-C5-O6-C7 -139°; C5-O6-C7-O8 -3°; O6-C7-C9-C10 -2° | 5.5 |

**CCCC(C)(C)Cc1ccccc1**

| conformer | shape | relative energy (kJ/mol) |
| --- | --- | --- |
| 1 | C1-C2-C3-C4 -172°; C2-C3-C4-C5 -174°; C3-C4-C7-C8 59°; C4-C7-C8-C9 -89° | 0.0 |
| 2 | C1-C2-C3-C4 177°; C2-C3-C4-C5 55°; C3-C4-C7-C8 -61°; C4-C7-C8-C9 -90° | 0.0 |
| 3 | C1-C2-C3-C4 -180°; C2-C3-C4-C5 -61°; C3-C4-C7-C8 180°; C4-C7-C8-C9 -90° | 1.8 |
| 4 | C1-C2-C3-C4 -178°; C2-C3-C4-C5 180°; C3-C4-C7-C8 -174°; C4-C7-C8-C9 -87° | 2.1 |

**O=C(/C=C/CF)CF**

| conformer | shape | relative energy (kJ/mol) |
| --- | --- | --- |
| 1 | O1-C2-C3-C4 0°; C3-C4-C5-F6 0°; O1-C2-C7-F8 180° | 0.0 |
| 2 | O1-C2-C3-C4 -3°; C3-C4-C5-F6 131°; O1-C2-C7-F8 -180° | 5.1 |
| 3 | O1-C2-C3-C4 0°; C3-C4-C5-F6 1°; O1-C2-C7-F8 0° | 5.4 |
| 4 | O1-C2-C3-C4 -167°; C3-C4-C5-F6 1°; O1-C2-C7-F8 -150° | 6.1 |
| 5 | O1-C2-C3-C4 -167°; C3-C4-C5-F6 -128°; O1-C2-C7-F8 -144° | 9.5 |

**Cc1ccc(C(=O)CC(=O)N(C)C)cc1**

| conformer | shape | relative energy (kJ/mol) |
| --- | --- | --- |
| 1 | C4-C5-C6-O7 -177°; C5-C6-C8-C9 -72°; C6-C8-C9-O10 107°; C8-C9-N11-C12 -7° | 0.0 |
| 2 | C4-C5-C6-O7 -2°; C5-C6-C8-C9 73°; C6-C8-C9-O10 -107°; C8-C9-N11-C12 7° | 0.1 |
| 3 | C4-C5-C6-O7 178°; C5-C6-C8-C9 71°; C6-C8-C9-O10 -109°; C8-C9-N11-C12 3° | 0.2 |
| 4 | C4-C5-C6-O7 3°; C5-C6-C8-C9 -72°; C6-C8-C9-O10 108°; C8-C9-N11-C12 -5° | 0.2 |
| 5 | C4-C5-C6-O7 178°; C5-C6-C8-C9 -67°; C6-C8-C9-O10 111°; C8-C9-N11-C12 0° | 0.6 |

**C[C@H](C(N)=O)n1ncnc1C=O**

| conformer | shape | relative energy (kJ/mol) |
| --- | --- | --- |
| 1 | C1-C2-C3-N4 -102°; C2-C3-N4-H17 12°; C1-C2-N6-N7 59°; N9-C10-C11-O12 -178°; hydrogen bond N4-H···N7 2.12 Å | 0.0 |
| 2 | C1-C2-C3-N4 153°; C2-C3-N4-H17 2°; C1-C2-N6-N7 35°; N9-C10-C11-O12 171°; hydrogen bond N4-H···O12 2.06 Å | 0.6 |
| 3 | C1-C2-C3-N4 85°; C2-C3-N4-H17 174°; C1-C2-N6-N7 9°; N9-C10-C11-O12 -177° | 5.3 |
| 4 | C1-C2-C3-N4 -156°; C2-C3-N4-H17 -171°; C1-C2-N6-N7 -114°; N9-C10-C11-O12 -176° | 8.4 |

**C=CC[C@H](CC=O)c1ccc(C(F)(F)F)cc1**

| conformer | shape | relative energy (kJ/mol) |
| --- | --- | --- |
| 1 | C1-C2-C3-C4 119°; C2-C3-C4-C5 -68°; C3-C4-C5-C6 162°; C4-C5-C6-O7 -10°; C3-C4-C8-C9 -129° | 0.0 |
| 2 | C1-C2-C3-C4 117°; C2-C3-C4-C5 -178°; C3-C4-C5-C6 166°; C4-C5-C6-O7 -10°; C3-C4-C8-C9 -124° | 1.6 |
| 3 | C1-C2-C3-C4 106°; C2-C3-C4-C5 57°; C3-C4-C5-C6 69°; C4-C5-C6-O7 5°; C3-C4-C8-C9 -91° | 5.5 |
| 4 | C1-C2-C3-C4 -116°; C2-C3-C4-C5 -175°; C3-C4-C5-C6 177°; C4-C5-C6-O7 134°; C3-C4-C8-C9 66° | 6.0 |
| 5 | C1-C2-C3-C4 -107°; C2-C3-C4-C5 66°; C3-C4-C5-C6 68°; C4-C5-C6-O7 -118°; C3-C4-C8-C9 90° | 6.2 |